**Dissociation curves (calculated, isolated molecules, molecules kept rigid in the shapes that they have in contact, zero with the same shapes far apart, machine-learned potential, ±0.1 kcal/mol)**

**C and C1CCCC1, C···C**

distance (Å): energy (kcal/mol)
3.38: -0.4
3.58: -1.0
3.78: -1.2
3.98: -1.1
4.18: -0.9
4.48: -0.7
4.78: -0.5
5.28: -0.3
5.78: -0.2
6.78: -0.1
7.78: 0.0
9.78: 0.0

**C#CC/C=C/P and c1cc[nH]c1, C···C**

2.92: -4.2
3.12: -6.7
3.32: -7.3
3.52: -6.9
3.72: -6.2
4.02: -4.9
4.32: -3.7
4.82: -2.2
5.32: -1.3
6.32: -0.5
7.32: -0.2
9.32: 0.0